Proton affinities (calculated, isolated molecules, 298.15 K, machine-learned potential, ±0.02 eV)

O=C(OCCCO)OCB(O)O:

ion formed: atom; proton affinity (eV)
OCCCOC(=[OH+])OCB(O)O: O; 8.979
O=C(OCCC[OH2+])OCB(O)O: O; 8.697
O=C(OCCCO)[OH+]CB(O)O: O; 8.298
O=C(OCCCO)OCB(O)[OH2+]: O; 8.016
O=C(OCB(O)O)[OH+]CCCO: O; 7.994

C#Cc1ccc(C(C)(C)C)cn1:

C#Cc1ccc(C(C)(C)C)c[nH+]1: N; 9.905

N#CCNC(=O)CCN:

N#CCNC(=O)CC[NH3+]: N; 9.678

CSCOC(=O)C(O)F:

CSCOC(=[OH+])C(O)F: O; 8.402
C[SH+]COC(=O)C(O)F: S; 8.280

CSc1cc(-c2ccccc2)n[nH]1:

CSc1cc(-c2ccccc2)[nH+][nH]1: N; 9.633
C[SH+]c1cc(-c2ccccc2)n[nH]1: S; 8.302